# Torsional profiles, computed (isolated molecules, the rest relaxed at each angle, atoms numbered as in the SMILES, hydrogens last, from a machine-learned potential, ±0.1 kcal/mol)

## C=C/C=N/F

| C1-C2-C3-N4 angle (degrees) | relative energy (kcal/mol) |
| --- | --- |
| -165 | 0.4 |
| -150 | 1.7 |
| -135 | 3.5 |
| -120 | 5.4 |
| -105 | 6.4 |
| -90 | 6.3 |
| -75 | 5.3 |
| -60 | 4.3 |
| -45 | 3.4 |
| -30 | 3.1 |
| -15 | 3.2 |
| 0 | 3.3 |
| 15 | 3.2 |
| 30 | 3.1 |
| 45 | 3.4 |
| 60 | 4.3 |
| 75 | 5.3 |
| 90 | 6.3 |
| 105 | 6.4 |
| 120 | 5.4 |
| 135 | 3.5 |
| 150 | 1.7 |
| 165 | 0.4 |
| 180 | 0.0 |

## C[S@@](=O)CC=N

| S2-C4-C5-N6 angle (degrees) | relative energy (kcal/mol) |
| --- | --- |
| -165 | 1.5 |
| -150 | 0.9 |
| -135 | 0.4 |
| -120 | 0.2 |
| -105 | 0.4 |
| -90 | 0.7 |
| -75 | 1.2 |
| -60 | 1.5 |
| -45 | 1.6 |
| -30 | 1.6 |
| -15 | 1.4 |
| 0 | 1.1 |
| 15 | 0.7 |
| 30 | 0.3 |
| 45 | 0.1 |
| 60 | 0.0 |
| 75 | 0.0 |
| 90 | 0.1 |
| 105 | 0.2 |
| 120 | 0.4 |
| 135 | 0.7 |
| 150 | 1.2 |
| 165 | 1.7 |
| 180 | 1.8 |